**Computed enthalpies of isomers (gas phase, 298.15 K, ±0.9 kJ/mol)**

**C14H28N2OSSi**

| isomer | ΔH relative to the lowest isomer listed (kJ/mol) |
| --- | --- |
| C[Si](C)(C)[C@H]1C[C@H](CN[C@@H]2CCCS2)[C@@H](/C=N\O)C1 | 0.0 |
| C[Si](C)(C)[C@H]1C[C@H](CN[C@@H]2CCCS2)[C@H](/C=N\O)C1 | 5.9 |
| C[Si](C)(C)[C@H]1C[C@@H](CN[C@H]2CCCS2)[C@H](/C=N/O)C1 | 6.1 |
| C[Si](C)(C)[C@H]1C[C@H](CN[C@H]2CCCS2)[C@@H](/C=N\O)C1 | 7.3 |

**C4H5BrO2**

| isomer | ΔH relative to the lowest isomer listed (kJ/mol) |
| --- | --- |
| O=CC/C(O)=C/Br | 0.0 |
| O=CC/C(O)=C\Br | 9.4 |

**C6H6N2**

| isomer | ΔH relative to the lowest isomer listed (kJ/mol) |
| --- | --- |
| C#C/C=N\CCC#N | 0.0 |
| C#C/C=N/CCC#N | 0.4 |

**C8H17O4P**

| isomer | ΔH relative to the lowest isomer listed (kJ/mol) |
| --- | --- |
| CCC/C=C/COP(=O)(OC)OC | 0.0 |
| CCC/C=C\COP(=O)(OC)OC | 9.5 |

**C8H13NO3**

| isomer | ΔH relative to the lowest isomer listed (kJ/mol) |
| --- | --- |
| C=C(CO/C=C/C(C)C)[N+](=O)[O-] | 0.0 |
| C=C(CO/C=C\C(C)C)[N+](=O)[O-] | 6.1 |

**C11H20O**

| isomer | ΔH relative to the lowest isomer listed (kJ/mol) |
| --- | --- |
| OCC[C@H]1CC[C@H]2CCCC[C@H]12 | 0.0 |
| OCC[C@H]1CC[C@@H]2CCCC[C@H]12 | 3.7 |
| OCC[C@H]1CC[C@H]2CCCC[C@@H]12 | 6.2 |
| OCC[C@H]1CC[C@@H]2CCCC[C@@H]12 | 7.5 |